# Calculated enthalpies of isomers (gas phase, 298.15 K)

## C11H12BrN5O5S2 (±0.015 eV)

| isomer | enthalpy above the lowest of these (eV) |
| --- | --- |
| C#C[C@@H](C(=O)[C@@]1(Br)CSC[C@@H]1S(N)(=O)=O)c1nnn(C(=O)OC)n1 | 0.080 |
| C#C[C@@H](C(=O)[C@@]1(Br)CSC[C@H]1S(N)(=O)=O)c1nnn(C(=O)OC)n1 | 0.058 |
| C#C[C@@H](C(=O)[C@]1(Br)CSC[C@H]1S(N)(=O)=O)c1nnn(C(=O)OC)n1 | 0.019 |
| C#C[C@@H](C(=O)[C@]1(Br)CSC[C@@H]1S(N)(=O)=O)c1nnn(C(=O)OC)n1 | 0.000 |

## C9H17NO2 (±0.01 eV)

| isomer | enthalpy above the lowest of these (eV) |
| --- | --- |
| CCC/N=C(/CCC(C)=O)OC | 0.070 |
| CCC/N=C(\CCC(C)=O)OC | 0.000 |

## C8H9BrOS (±0.02 eV)

| isomer | enthalpy above the lowest of these (eV) |
| --- | --- |
| S[C@@H](Br)COc1ccccc1 | 0.193 |
| CSc1c(Br)cccc1CO | 0.000 |

## C5H7NO3 (±0.008 eV)

| isomer | enthalpy above the lowest of these (eV) |
| --- | --- |
| O=CC/C=N\CC(=O)O | 0.081 |
| O=CC/C=N/CC(=O)O | 0.000 |

## C9H12O (±0.009 eV)

| isomer | enthalpy above the lowest of these (eV) |
| --- | --- |
| C#C[C@@H]1CCC[C@H](C=O)C1 | 0.011 |
| C#C[C@@H]1CCC[C@@H](C=O)C1 | 0.000 |

## C7H12OS (±0.018 eV)

| isomer | enthalpy above the lowest of these (eV) |
| --- | --- |
| CC#CCSCCOC | 1.612 |
| C=CCCSC[C@@H]1CO1 | 1.275 |
| S[C@@H]1CO[C@H](C2CC2)C1 | 0.546 |
| S[C@@H]1C[C@H](C2CC2)CO1 | 0.518 |
| C=C[C@@H]1C[C@@H](SC)CO1 | 0.394 |
| CC(=O)CSCC1CC1 | 0.220 |
| C=C[C@@H]1CCC[C@H](S)O1 | 0.095 |
| C=CCCSCC(C)=O | 0.000 |

## C5H5BrN2O2 (±0.009 eV)

| isomer | enthalpy above the lowest of these (eV) |
| --- | --- |
| N#CC/C=N/OC(=O)CBr | 0.005 |
| N#CC/C=N\OC(=O)CBr | 0.000 |

## C15H22BrClN4O (±0.014 eV)

| isomer | enthalpy above the lowest of these (eV) |
| --- | --- |
| C=C(c1cc(Cl)nnc1NC[C@@]1(O)CCN[C@@H](Br)C1)C(C)C | 0.242 |
| C=C(c1cc(Cl)nnc1NC[C@@]1(O)CCN[C@H](Br)C1)C(C)C | 0.000 |